Relaxed molecules, calculated positions (Å). Atoms in no particular order

19
C4H10FN3S
C 1.738 0.655 1.547
C 0.478 -1.399 1.396
N 0.941 -0.109 -0.507
S 0.166 -0.378 -3.000
H 2.697 0.130 1.450
N -1.158 0.672 -0.911
C -2.364 0.826 -1.629
F -3.202 -0.266 -1.431
H 1.693 -0.710 -0.821
H 1.491 0.737 2.603
H 0.225 -1.333 2.453
H 1.835 1.650 1.121
H -2.899 1.699 -1.266
H 1.387 -2.004 1.287
H -2.144 0.889 -2.689
C -0.055 0.068 -1.421
H -1.148 0.802 0.091
H -0.339 -1.881 0.865
N 0.661 -0.051 0.867

Bonds of each atom but hydrogen, with their lengths:
C1: H5 1.098, H10 1.088, H12 1.087, N19 1.456
C2: H11 1.089, H14 1.097, H18 1.087, N19 1.460
N3: H9 1.013, C16 1.363, N19 1.403
S4: C16 1.656
N6: C7 1.412, C16 1.357, H17 1.010
C7: N6 1.412, F8 1.391, H13 1.086, H15 1.084
F8: C7 1.391
C16: N3 1.363, S4 1.656, N6 1.357
N19: C1 1.456, C2 1.460, N3 1.403

Double bond: S4=C16

SMILES: CN(C)NC(=S)NCF

Atoms in the order of the SMILES: C2, N19, C1, N3, C16, S4, N6, C7, F8

---

26
C12H12O2
H -0.539 3.104 0.307
C 3.733 1.629 -0.889
C -0.683 0.118 -2.901
C 1.160 1.922 -0.246
O 0.101 -0.893 2.077
H -1.771 -3.070 3.639
H 3.993 2.248 -1.746
C -1.107 1.098 0.134
H 4.367 1.920 -0.055
C -1.318 -2.378 2.951
C -1.594 -0.655 -2.309
H 0.228 -0.442 -0.513
C -0.214 2.095 0.088
H 0.506 -1.598 3.978
C -0.783 -0.348 -0.106
C -0.185 -1.667 3.160
H -0.727 0.211 -3.974
C -0.879 -1.127 1.163
H 0.086 0.658 -2.371
H -2.138 1.307 0.391
H 3.950 0.592 -1.138
H -2.643 -2.385 1.116
C 2.326 1.793 -0.543
O -1.728 -0.941 -0.987
C -1.776 -2.024 1.639
H -2.362 -1.168 -2.870

Bonds of each atom but hydrogen, with their lengths:
C2: H7 1.089, H9 1.087, H21 1.088, C23 1.458
C3: C11 1.333, H17 1.078, H19 1.079
C4: C13 1.425, C23 1.210
O5: C16 1.362, C18 1.360
C8: C13 1.339, C15 1.501, H20 1.083
C10: H6 1.076, C16 1.354, C25 1.434
C11: C3 1.333, O24 1.359, H26 1.081
C13: H1 1.082, C4 1.425, C8 1.339
C15: C8 1.501, H12 1.094, C18 1.492, O24 1.422
C16: O5 1.362, C10 1.354, H14 1.073
C18: O5 1.360, C15 1.492, C25 1.355
C23: C2 1.458, C4 1.210
O24: C11 1.359, C15 1.422
C25: C10 1.434, C18 1.355, H22 1.075

Double bonds: C3=C11, C8=C13
Triple bond: C4#C23
Aromatic bonds: O5:C16, O5:C18, C10:C16, C10:C25, C18:C25

C15 [C@@H]: H12, C8, C18 clockwise seen from O24
C8=C13 Z: C15 and C4 on the same side

SMILES: C=CO[C@@H](/C=C\C#CC)c1ccco1

Atoms in the order of the SMILES: C3, C11, O24, C15, C8, C13, C4, C23, C2, C18, C25, C10, C16, O5

---

16
C7H5ClN2O
C 0.009 -0.656 -0.258
H 0.784 3.943 0.244
C 0.115 0.741 0.102
C 0.460 2.926 0.376
H -0.734 2.906 2.265
H 0.634 -3.015 -2.114
H -1.249 -1.596 1.349
H 1.300 1.786 -1.386
C -0.295 2.451 1.396
O -0.518 1.118 1.248
C -0.467 -2.791 -0.325
C -0.685 -1.672 0.438
N 0.603 -1.119 -1.358
C 0.730 1.808 -0.474
Cl -0.984 -4.401 -0.128
N 0.295 -2.427 -1.377

Bonds of each atom but hydrogen, with their lengths:
C1: C3 1.447, C12 1.414, N13 1.333
C3: C1 1.447, O10 1.362, C14 1.360
C4: H2 1.075, C9 1.355, C14 1.430
C9: C4 1.355, H5 1.075, O10 1.360
O10: C3 1.362, C9 1.360
C11: C12 1.372, Cl15 1.702, N16 1.349
C12: C1 1.414, H7 1.074, C11 1.372
N13: C1 1.333, N16 1.344
C14: C3 1.360, C4 1.430, H8 1.076
Cl15: C11 1.702
N16: H6 1.002, C11 1.349, N13 1.344

Aromatic bonds: C1:C12, C1:N13, C3:O10, C3:C14, C4:C9, C4:C14, C9:O10, C11:C12, C11:N16, N13:N16

SMILES: Clc1cc(-c2ccco2)n[nH]1

Atoms in the order of the SMILES: Cl15, C11, C12, C1, C3, C14, C4, C9, O10, N13, N16

---

30
C9H18O2Si
H 1.884 1.480 -1.025
H -2.213 -0.338 -2.930
H 1.166 -0.870 3.222
H 1.943 0.503 -2.492
H 1.174 0.800 2.729
O -1.514 -0.495 1.797
C 0.611 -2.030 -1.160
C -1.245 0.117 -3.146
O 0.474 -0.575 0.737
H -0.958 1.201 4.018
H -0.811 2.175 0.281
C -0.335 0.332 4.221
H -0.997 -0.491 4.481
H -1.425 0.993 -3.771
H 0.299 0.553 5.076
C 1.354 1.243 -1.949
H 1.307 2.152 -2.552
H -2.306 1.470 -0.321
C -0.314 -0.384 1.810
H -1.180 -1.331 -0.252
C 0.514 -0.020 3.014
H 2.326 -3.223 -1.355
H 2.330 -2.025 0.057
C -0.182 -0.958 -0.497
H -1.505 2.759 -1.231
C -1.337 1.868 -0.623
H 0.131 -2.470 -2.028
H -0.660 -0.593 -3.731
Si -0.355 0.603 -1.578
C 1.825 -2.446 -0.800

Bonds of each atom but hydrogen, with their lengths:
O6: C19 1.205
C7: C24 1.489, H27 1.085, C30 1.333
C8: H2 1.091, H14 1.091, H28 1.090, Si29 1.867
O9: C19 1.345, C24 1.449
C12: H10 1.088, H13 1.088, H15 1.087, C21 1.517
C16: H1 1.091, H4 1.091, H17 1.092, Si29 1.862
C19: O6 1.205, O9 1.345, C21 1.506
C21: H3 1.091, H5 1.091, C12 1.517, C19 1.506
C24: C7 1.489, O9 1.449, H20 1.093, Si29 1.907
C26: H11 1.090, H18 1.090, H25 1.092, Si29 1.865
Si29: C8 1.867, C16 1.862, C24 1.907, C26 1.865
C30: C7 1.333, H22 1.078, H23 1.080

Double bonds: O6=C19, C7=C30

C24 [C@@H]: H20, O9, Si29 clockwise seen from C7

SMILES: C=C[C@@H](OC(=O)CC)[Si](C)(C)C

Atoms in the order of the SMILES: C30, C7, C24, O9, C19, O6, C21, C12, Si29, C26, C16, C8